Isomers (calculated, gas phase, 298.15 K, from a machine-learned potential, ±0.9 kJ/mol)

C8H11ClN2:

| isomer | enthalpy above the lowest of these (kJ/mol) |
| --- | --- |
| C=C[C@H](CCl)N/C=C/CC#N | 0 |
| C=C[C@H](CCl)N/C=C\CC#N | 2 |

C8H13FO2:

| isomer | enthalpy above the lowest of these (kJ/mol) |
| --- | --- |
| CC(C)[C@H]1C(=O)OC[C@@H]1CF | 0 |
| CC(C)[C@H]1C(=O)OC[C@H]1CF | 5 |

C8H10N2O3S:

| isomer | enthalpy above the lowest of these (kJ/mol) |
| --- | --- |
| CS(=O)(=O)/C(Cc1ccncc1)=N/O | 0 |
| CS(=O)(=O)/C(Cc1ccncc1)=N\O | 12 |

C13H17BrN8OS:

| isomer | enthalpy above the lowest of these (kJ/mol) |
| --- | --- |
| C[C@](Br)(c1nnsn1)[C@@H]1CN[C@@H](NC(=O)Nc2cccnc2)NC1 | 0 |
| C[C@](Br)(c1nnsn1)[C@@H]1CN[C@H](NC(=O)Nc2cccnc2)NC1 | 8 |